## Isomers, computed (gas phase, 298.15 K)

### C11H18 (±0.9 kJ/mol)

| isomer | enthalpy above the lowest of these (kJ/mol) |
| --- | --- |
| C=C[C@@H]1CCC[C@H](C2CC2)C1 | 0 |
| C=C[C@@H]1CCC[C@@H](C2CC2)C1 | 7 |

### C8H8N2OS (±2 kJ/mol)

| isomer | enthalpy above the lowest of these (kJ/mol) |
| --- | --- |
| COc1nc2ccc(S)cc2[nH]1 | 0 |
| N#C[C@@H]1Cc2ocnc2CCS1 | 70 |
| N#CCOC(=N)Cc1cccs1 | 99 |
| CCOc1cccc2snnc12 | 110 |

### C10H16O2 (±0.9 kJ/mol)

| isomer | enthalpy above the lowest of these (kJ/mol) |
| --- | --- |
| C=C[C@@H](OC/C=C\O)C1CCC1 | 0 |
| C=C[C@@H](OC/C=C/O)C1CCC1 | 11 |

### C14H18N4O5 (±1.4 kJ/mol)

| isomer | enthalpy above the lowest of these (kJ/mol) |
| --- | --- |
| COC(=O)[C@@]1(C(=O)O)CC[C@H](C(=O)Nc2ccccc2NN)N1 | 0 |
| COC(=O)[C@@]1(C(=O)O)CC[C@@H](C(=O)Nc2ccccc2NN)N1 | 6 |